# Computed vibrations (gas phase, harmonic)

## CP(C)NN[C@@H]1CC[C@H]1[C@@H](O)c1ccncc1, C12H20N3OP

Vibrational wavenumbers, cm⁻¹: 24, 36, 39, 66, 78, 83, 136, 159, 182, 197, 200, 222, 238, 255, 289, 292, 304, 341, 373, 386, 441, 463, 508, 565, 630, 645, 676, 680, 690, 730, 754, 758, 802, 812, 825, 842, 857, 859, 875, 892, 913, 925, 948, 956, 972, 981, 1004, 1008, 1037, 1066, 1086, 1094, 1108, 1126, 1137, 1147, 1183, 1220, 1225, 1234, 1248, 1257, 1262, 1266, 1274, 1313, 1314, 1325, 1332, 1355, 1373, 1385, 1425, 1443, 1459, 1467, 1469, 1480, 1485, 1486, 1502, 1508, 1532, 1611, 1649, 2954, 2965, 3027, 3031, 3056, 3066, 3070, 3119, 3124, 3125, 3129, 3135, 3140, 3166, 3170, 3186, 3214, 3416, 3458, 3502
Zero-point energy: 825 kJ/mol
Entropy at 298.15 K (vibrations below 60 cm^-1 counted as 60): 565.9 J/(mol K)
Rotational constants (GHz): 0.704, 0.239, 0.197

## CP(C)NN[C@@H]1CC[C@H]1[C@H](O)c1ccncc1, C12H20N3OP

Vibrational wavenumbers, cm⁻¹: 22, 37, 55, 63, 72, 101, 136, 172, 178, 196, 201, 225, 241, 252, 268, 294, 342, 350, 376, 388, 432, 463, 511, 584, 626, 674, 688, 690, 696, 730, 754, 759, 770, 818, 827, 841, 853, 861, 880, 892, 912, 929, 946, 963, 973, 982, 1003, 1009, 1038, 1064, 1083, 1088, 1095, 1110, 1138, 1148, 1180, 1218, 1230, 1243, 1247, 1260, 1262, 1270, 1285, 1316, 1318, 1328, 1333, 1352, 1368, 1395, 1431, 1444, 1459, 1467, 1469, 1480, 1484, 1489, 1511, 1513, 1529, 1609, 1647, 2977, 3027, 3032, 3036, 3059, 3070, 3077, 3118, 3124, 3125, 3128, 3136, 3141, 3167, 3168, 3185, 3203, 3402, 3445, 3491
Zero-point energy: 826 kJ/mol
Entropy at 298.15 K (vibrations below 60 cm^-1 counted as 60): 563.0 J/(mol K)
Rotational constants (GHz): 0.692, 0.260, 0.223

## C1CC[C@@H]2[C@@H](C1)C[C@@H]1OCNCC[C@@H]21, C12H21NO

Vibrational wavenumbers, cm⁻¹: 57, 90, 112, 165, 191, 207, 284, 297, 323, 377, 382, 399, 411, 457, 475, 491, 518, 561, 612, 633, 674, 792, 811, 850, 863, 868, 886, 903, 940, 953, 962, 974, 1019, 1032, 1064, 1069, 1075, 1086, 1094, 1100, 1128, 1140, 1149, 1158, 1179, 1205, 1223, 1225, 1235, 1240, 1279, 1286, 1296, 1306, 1312, 1323, 1341, 1346, 1353, 1369, 1375, 1376, 1385, 1391, 1398, 1398, 1408, 1420, 1433, 1484, 1487, 1492, 1492, 1493, 1495, 1506, 1510, 1520, 2957, 2973, 2987, 3000, 3010, 3011, 3012, 3017, 3022, 3025, 3031, 3046, 3057, 3066, 3067, 3073, 3078, 3084, 3100, 3114, 3576
Zero-point energy: 846 kJ/mol
Entropy at 298.15 K (vibrations below 60 cm^-1 counted as 60): 449.0 J/(mol K)
Rotational constants (GHz): 1.487, 0.439, 0.362

## C1CC[C@@H]2[C@@H](C1)C[C@H]1OCNCC[C@H]21, C12H21NO

Vibrational wavenumbers, cm⁻¹: 73, 89, 132, 177, 206, 238, 271, 302, 329, 350, 391, 404, 413, 460, 479, 489, 562, 572, 593, 688, 698, 766, 798, 848, 858, 879, 889, 913, 937, 957, 966, 980, 1018, 1023, 1049, 1060, 1077, 1090, 1103, 1110, 1127, 1140, 1149, 1176, 1186, 1196, 1201, 1222, 1254, 1265, 1274, 1286, 1293, 1294, 1324, 1335, 1343, 1347, 1353, 1366, 1375, 1377, 1384, 1386, 1398, 1403, 1411, 1415, 1426, 1487, 1490, 1492, 1493, 1499, 1501, 1506, 1508, 1512, 2952, 2968, 2990, 3010, 3014, 3017, 3020, 3021, 3027, 3041, 3044, 3048, 3063, 3068, 3070, 3074, 3079, 3090, 3106, 3122, 3564
Zero-point energy: 848 kJ/mol
Entropy at 298.15 K (vibrations below 60 cm^-1 counted as 60): 443.4 J/(mol K)
Rotational constants (GHz): 1.517, 0.440, 0.364